Reaction thermochemistry (computed, gas phase, 298.15 K, ±0.7 kcal/mol):

reaction: ΔH (kcal/mol)
- CCN(C)C(=O)CC(C)(C)C + methane, C → ethane, CC + CN(C)C(=O)CC(C)(C)C: 4.4
- CCN(C)C(=O)CC(C)(C)C + chlorine, ClCl → CCN(CCl)C(=O)CC(C)(C)C + hydrogen chloride, Cl: -31.3
- CCN(C)C(=O)CC(C)(C)C + chlorine, ClCl → CCN(C)C(=O)CC(C)(C)CCl + hydrogen chloride, Cl: -30.4
- CCN(C)C(=O)CC(C)(C)C + water, O → CC(C)(C)CC(=O)O + CCNC: 4.8